Computed positions (Å), molecules relaxed and distorted. Atoms in the order of the SMILES, hydrogens last

## CCCC(=O)/C=C(\O)c1ccc(OC)cc1

Relaxed:
atom x y z
C1 2.52 4.65 -0.81
C2 3.39 3.75 0.05
C3 2.60 2.66 0.75
C4 2.04 1.61 -0.18
O5 2.53 1.47 -1.32
C6 0.98 0.77 0.30
C7 0.47 -0.23 -0.48
O8 0.94 -0.46 -1.70
C9 -0.61 -1.14 -0.07
C10 -1.20 -1.98 -1.01
C11 -2.23 -2.85 -0.67
C12 -2.67 -2.90 0.65
O13 -3.66 -3.71 1.10
C14 -4.27 -4.56 0.15
C15 -2.08 -2.07 1.62
C16 -1.06 -1.21 1.26
H17 2.01 4.08 -1.58
H18 1.76 5.15 -0.20
H19 3.11 5.42 -1.30
H20 3.91 4.34 0.80
H21 4.16 3.28 -0.57
H22 1.77 3.09 1.32
H23 3.22 2.13 1.47
H24 0.57 0.96 1.28
H25 1.65 0.23 -1.84
H26 -0.86 -1.94 -2.03
H27 -2.67 -3.47 -1.43
H28 -5.03 -5.12 0.70
H29 -4.74 -3.99 -0.64
H30 -3.55 -5.25 -0.28
H31 -2.43 -2.13 2.64
H32 -0.60 -0.60 2.02

9.51 eV higher:
atom x y z
C1 2.44 4.73 -0.79
C2 3.43 3.70 0.01
C3 2.56 2.55 0.74
C4 2.02 1.74 -0.10
O5 2.50 1.34 -1.33
C6 0.78 0.68 0.34
C7 0.40 -0.22 -0.54
O8 0.85 -0.46 -1.76
C9 -0.46 -1.00 -0.03
C10 -1.13 -1.99 -0.95
C11 -2.25 -2.82 -0.74
C12 -2.68 -2.78 0.55
O13 -3.72 -3.71 1.10
C14 -4.32 -4.61 0.14
C15 -2.14 -2.10 1.73
C16 -0.99 -1.23 1.24
H17 2.08 4.05 -1.61
H18 1.82 5.03 -0.14
H19 3.12 5.50 -1.37
H20 4.03 4.35 0.77
H21 4.22 3.36 -0.51
H22 1.70 3.02 1.30
H23 3.27 2.07 1.45
H24 0.65 1.02 1.39
H25 1.78 0.32 -1.74
H26 -0.90 -1.90 -2.15
H27 -2.75 -3.64 -1.48
H28 -5.03 -5.11 0.79
H29 -4.70 -3.96 -0.79
H30 -3.50 -5.26 -0.26
H31 -2.44 -2.18 2.56
H32 -0.63 -0.65 2.08

## CC#CCC(=C=O)Cc1ccccc1

0.48 eV higher:
atom x y z
C1 -3.33 2.78 0.47
C2 -2.63 1.72 -0.18
C3 -2.04 0.87 -0.77
C4 -1.29 -0.27 -1.42
C5 -1.12 -1.40 -0.45
C6 -1.56 -2.63 -0.81
O7 -1.97 -3.70 -1.09
C8 -0.39 -1.24 0.81
C9 1.05 -0.72 0.55
C10 2.03 -1.62 0.13
C11 3.29 -1.21 -0.11
C12 3.64 0.20 0.02
C13 2.67 1.03 0.44
C14 1.40 0.61 0.74
H15 -4.03 3.31 -0.20
H16 -2.65 3.56 0.85
H17 -3.92 2.42 1.28
H18 -1.84 -0.60 -2.30
H19 -0.32 0.07 -1.75
H20 -0.35 -2.14 1.35
H21 -0.91 -0.48 1.41
H22 1.84 -2.69 0.03
H23 4.08 -1.87 -0.43
H24 4.67 0.50 -0.18
H25 2.91 2.09 0.55
H26 0.58 1.33 1.04

Relaxed:
atom x y z
C1 -3.33 2.81 0.47
C2 -2.61 1.73 -0.20
C3 -2.03 0.84 -0.77
C4 -1.31 -0.26 -1.42
C5 -1.10 -1.43 -0.48
C6 -1.56 -2.62 -0.80
O7 -1.97 -3.68 -1.07
C8 -0.35 -1.22 0.81
C9 1.06 -0.73 0.56
C10 2.05 -1.63 0.15
C11 3.34 -1.18 -0.11
C12 3.65 0.16 0.03
C13 2.67 1.06 0.44
C14 1.38 0.61 0.71
H15 -4.02 3.29 -0.22
H16 -2.64 3.56 0.84
H17 -3.90 2.42 1.31
H18 -1.84 -0.58 -2.31
H19 -0.33 0.10 -1.75
H20 -0.33 -2.15 1.39
H21 -0.89 -0.48 1.41
H22 1.80 -2.67 0.02
H23 4.09 -1.89 -0.43
H24 4.66 0.51 -0.17
H25 2.91 2.11 0.56
H26 0.62 1.31 1.02